# Acidities, computed (isolated molecules, 298.15 K, ±2 kJ/mol)

## CC(=O)CC=CC(=O)CN(C)C

ion formed: atom; deprotonation enthalpy (kJ/mol)
CC(=O)[CH-]C=CC(=O)CN(C)C: C; 1401.3
CC(=O)CC=CC(=O)[CH-]N(C)C: C; 1468.5
[CH2-]C(=O)CC=CC(=O)CN(C)C: C; 1495.6

## C=C(C)C=CN(C)Cc1ccc(N)cc1

C=C(C)C=CN(C)Cc1ccc([NH-])cc1: N; 1512.3

## CCOC(=O)C(N)Cl

CCOC(=O)[C-](N)Cl: C; 1540.0

## O=C(O)CCc1cccc(Cl)c1

O=C([O-])CCc1cccc(Cl)c1: O; 1418.6
O=C(O)[CH-]Cc1cccc(Cl)c1: C; 1506.7